## Calculated bond lengths and angles (gas phase, atoms numbered as in the SMILES, hydrogens last)

### O[C@@H](c1nccnn1)[C@]12CCCC[C@@H]1NCCC2

bond,length (Å)
O1-C2,1.417
C2-C3,1.510
C3:N4,1.342
N4:C5,1.321
C5:C6,1.395
C6:N7,1.325
N7:N8,1.330
C2-C9,1.558
C9-C10,1.540
C10-C11,1.528
C11-C12,1.528
C12-C13,1.528
C13-C14,1.521
C14-N15,1.455
N15-C16,1.459
C16-C17,1.528
C17-C18,1.527
N8:C3,1.331
C14-C9,1.553
C18-C9,1.536

angle,value (degrees)
O1-C2-C3,109.3
O1-C2-C9,114.0
C3-C2-C9,112.2
C2-C3-N4,118.7
C2-C3-N8,115.7
N4-C3-N8,125.6
C3-N4-C5,114.7
N4-C5-C6,121.0
C5-C6-N7,121.5
C6-N7-N8,117.6
N7-N8-C3,119.5
C2-C9-C10,109.2
C2-C9-C14,111.4
C2-C9-C18,112.8

### O[C@@H](c1nccs1)c1nccc2cnc(/C=C/F)nc12

bond,length (Å)
O1-C2,1.405
C2-C3,1.510
C3:N4,1.302
N4:C5,1.372
C5:C6,1.362
C6:S7,1.710
C2-C8,1.512
C8:N9,1.308
N9:C10,1.361
C10:C11,1.368
C11:C12,1.411
C12:C13,1.418
C13:N14,1.305
N14:C15,1.373
C15-C16,1.459
C16=C17,1.330
C17-F18,1.335
C15:N19,1.316
N19:C20,1.357
S7:C3,1.723
C20:C8,1.423
C20:C12,1.400

angle,value (degrees)
O1-C2-C3,110.9
O1-C2-C8,111.1
C3-C2-C8,108.7
C2-C3-N4,123.8
C2-C3-S7,121.3
N4-C3-S7,114.8
C3-N4-C5,110.4
N4-C5-C6,115.6
C5-C6-S7,109.7
C6-S7-C3,89.4
C2-C8-N9,117.0
C2-C8-C20,120.6
N9-C8-C20,122.4
C8-N9-C10,119.3

### O[C@@H](c1nccs1)c1nccc2cnc(/C=C\F)nc12

bond,length (Å)
O1-C2,1.409
C2-C3,1.510
C3:N4,1.301
N4:C5,1.374
C5:C6,1.362
C6:S7,1.712
C2-C8,1.512
C8:N9,1.310
N9:C10,1.363
C10:C11,1.369
C11:C12,1.411
C12:C13,1.416
C13:N14,1.309
N14:C15,1.370
C15-C16,1.461
C16=C17,1.332
C17-F18,1.332
C15:N19,1.316
N19:C20,1.355
S7:C3,1.726
C20:C8,1.426
C20:C12,1.400

angle,value (degrees)
O1-C2-C3,111.0
O1-C2-C8,113.6
C3-C2-C8,109.3
C2-C3-N4,124.5
C2-C3-S7,120.3
N4-C3-S7,115.2
C3-N4-C5,110.3
N4-C5-C6,115.5
C5-C6-S7,110.0
C6-S7-C3,89.0
C2-C8-N9,118.2
C2-C8-C20,119.6
N9-C8-C20,122.2
C8-N9-C10,118.7

### O[C@@H](c1ncnc2nnccc12)[C@@H]1C[C@@H]2[C@@H]3C[C@H]3CCN[C@@H]21

bond,length (Å)
O1-C2,1.419
C2-C3,1.516
C3:N4,1.309
N4:C5,1.370
C5:N6,1.302
N6:C7,1.363
C7:N8,1.363
N8:N9,1.301
N9:C10,1.360
C10:C11,1.371
C11:C12,1.402
C2-C13,1.519
C13-C14,1.547
C14-C15,1.541
C15-C16,1.494
C16-C17,1.507
C17-C18,1.505
C18-C19,1.503
C19-C20,1.545
C20-N21,1.481
N21-C22,1.484
C12:C3,1.431
C22-C13,1.557
C12:C7,1.402
C22-C15,1.567
C18-C16,1.492

angle,value (degrees)
O1-C2-C3,109.0
O1-C2-C13,112.9
C3-C2-C13,113.5
C2-C3-N4,119.7
C2-C3-C12,119.7
N4-C3-C12,120.6
C3-N4-C5,117.1
N4-C5-N6,127.9
C5-N6-C7,115.6
N6-C7-N8,115.3
N6-C7-C12,121.7
N8-C7-C12,122.9
C7-N8-N9,119.0
N8-N9-C10,120.6

### O[C@@H](c1ncnc2nnccc12)[C@@H]1C[C@@H]2[C@@H]3C[C@H]3CCN[C@H]21

bond,length (Å)
O1-C2,1.404
C2-C3,1.511
C3:N4,1.306
N4:C5,1.367
C5:N6,1.302
N6:C7,1.361
C7:N8,1.363
N8:N9,1.301
N9:C10,1.359
C10:C11,1.370
C11:C12,1.401
C2-C13,1.531
C13-C14,1.564
C14-C15,1.551
C15-C16,1.515
C16-C17,1.510
C17-C18,1.512
C18-C19,1.508
C19-C20,1.558
C20-N21,1.477
N21-C22,1.447
C12:C3,1.427
C22-C13,1.542
C12:C7,1.404
C22-C15,1.526
C18-C16,1.494

angle,value (degrees)
O1-C2-C3,110.3
O1-C2-C13,111.3
C3-C2-C13,107.2
C2-C3-N4,116.5
C2-C3-C12,122.7
N4-C3-C12,120.7
C3-N4-C5,117.5
N4-C5-N6,127.5
C5-N6-C7,115.7
N6-C7-N8,115.3
N6-C7-C12,121.9
N8-C7-C12,122.8
C7-N8-N9,119.2
N8-N9-C10,120.6

### O[C@@H](c1ncnc2nnccc12)[C@@H]1C[C@H]2[C@H]3C[C@H]3CCN[C@@H]12

bond,length (Å)
O1-C2,1.406
C2-C3,1.509
C3:N4,1.308
N4:C5,1.367
C5:N6,1.303
N6:C7,1.361
C7:N8,1.364
N8:N9,1.300
N9:C10,1.360
C10:C11,1.370
C11:C12,1.403
C2-C13,1.530
C13-C14,1.546
C14-C15,1.545
C15-C16,1.504
C16-C17,1.508
C17-C18,1.509
C18-C19,1.515
C19-C20,1.525
C20-N21,1.464
N21-C22,1.449
C12:C3,1.428
C22-C13,1.547
C12:C7,1.404
C22-C15,1.561
C18-C16,1.504

angle,value (degrees)
O1-C2-C3,110.6
O1-C2-C13,111.8
C3-C2-C13,109.4
C2-C3-N4,116.7
C2-C3-C12,122.6
N4-C3-C12,120.6
C3-N4-C5,117.7
N4-C5-N6,127.4
C5-N6-C7,115.7
N6-C7-N8,115.2
N6-C7-C12,122.0
N8-C7-C12,122.8
C7-N8-N9,119.2
N8-N9-C10,120.6